Distorted molecules: calculated positions (Å) and forces (meV/Å, ±9); atoms in the order of the SMILES, hydrogens last

# NCCO[SiH2]C1CC1

Energy above the relaxed shape: 4883 meV

21
positions, forces
N 0.800 -1.068 3.530 -5529 6616 -8537
C 1.346 -1.441 2.234 4177 7289 2681
C 0.924 -0.529 1.062 -2129 6164 8062
O -0.509 -0.537 0.930 -217 928 -559
Si -1.217 0.594 -0.120 -2009 -1243 1565
C -0.875 0.263 -1.865 -5685 -6288 4470
C 0.184 0.881 -2.383 8618 -2538 -6290
C -1.106 1.302 -2.786 -2216 4697 -4675
H 1.002 -1.533 4.254 1593 -4728 6446
H -0.295 -0.798 3.362 3737 -1235 1114
H 2.468 -1.491 2.305 -1152 -140 -322
H 0.943 -2.159 1.836 -3516 -9157 -2981
H 1.229 0.630 1.383 -523 -2564 -890
H 1.276 -0.685 0.195 3287 -1828 -6002
H -2.715 0.372 0.077 820 75 107
H -0.995 2.034 0.133 510 -109 185
H -1.224 -0.784 -2.167 901 1447 404
H 0.913 1.443 -1.935 1232 1402 1547
H 0.828 0.065 -3.188 -1742 2804 1888
H -1.415 2.358 -2.497 218 -1632 -157
H -1.267 1.114 -3.903 -376 40 1945

# CC(=O)O/C=C\[C@H]1C[C@@H]1[Si](C)(C)C

Energy above the relaxed shape: 334 meV

31
positions, forces
C -0.940 -0.676 -4.575 -137 -123 -377
C -1.019 0.713 -4.021 -1600 -277 -3503
O -1.506 1.664 -4.566 -548 636 -852
O -0.495 0.752 -2.886 2716 752 6133
C -0.432 1.982 -2.142 -442 -355 -1115
C 0.103 2.076 -0.928 26 -636 -247
C 0.694 0.967 -0.166 10 -7 10
C 1.811 1.256 0.795 -6 11 32
C 0.447 0.906 1.337 18 33 -26
Si 0.087 -0.729 2.145 -12 -53 17
C 1.273 -2.017 1.488 8 24 4
C 0.294 -0.571 3.994 -7 10 6
C -1.666 -1.228 1.740 -3 26 12
H 0.104 -0.955 -4.703 10 -2 -12
H -1.388 -1.378 -3.877 -20 -11 3
H -1.453 -0.712 -5.530 11 -53 -9
H -0.872 2.797 -2.692 19 50 57
H 0.088 3.055 -0.464 -34 2 -80
H 0.739 0.022 -0.690 -8 3 -10
H 2.137 2.283 0.877 1 -4 -4
H 2.602 0.523 0.874 -16 5 -6
H -0.113 1.758 1.712 6 -9 -1
H 2.306 -1.789 1.755 0 2 -1
H 1.033 -2.993 1.911 -4 -7 1
H 1.218 -2.108 0.402 -2 -4 -11
H 0.081 -1.515 4.497 1 3 -8
H 1.312 -0.276 4.252 7 2 0
H -0.383 0.182 4.401 2 -4 -1
H -1.921 -2.186 2.194 3 -6 -2
H -2.379 -0.487 2.105 4 -4 -4
H -1.804 -1.317 0.662 -4 -5 -5

# NC(=O)/C=C/CS

Energy above the relaxed shape: 767 meV

14
positions, forces
N -1.933 -1.076 -1.781 -981 -846 623
C -1.486 -0.959 -0.490 1123 -1218 2657
O -1.703 -1.720 0.496 -719 1323 -3106
C -0.454 0.111 -0.251 -2038 -958 -4149
C 0.184 0.183 0.854 2923 2893 890
C 1.264 1.180 1.087 1391 1523 -1398
S 2.934 0.486 1.514 -931 -268 -757
H -1.595 -0.448 -2.511 -452 -524 619
H -2.679 -1.781 -1.962 1207 1088 41
H -0.164 0.656 -1.153 50 350 463
H 0.018 -0.362 1.683 -1098 -2247 2352
H 1.431 1.906 0.237 -280 -1144 436
H 1.087 1.884 1.873 -516 -34 925
H 2.963 -0.199 0.348 320 58 402

# O=[N+]([O-])c1ccc(CC[C@H](Cl)CCO)cc1

Energy above the relaxed shape: 497 meV

30
positions, forces
O 1.627 -0.308 -5.985 -983 106 281
N 0.486 -0.248 -5.503 1204 -238 -93
O -0.542 -0.481 -6.115 18 95 9
C 0.384 0.091 -4.071 -1795 -133 -763
C 1.490 0.365 -3.355 2702 726 1428
C 1.388 0.739 -1.970 -126 -612 -2457
C 0.132 0.811 -1.409 343 -119 1775
C -0.015 1.118 0.094 2585 993 -1586
C 0.125 -0.122 0.921 -942 -1676 -199
C -0.084 0.083 2.393 -839 2356 -136
Cl 1.232 1.218 3.008 -198 -443 -35
C -0.117 -1.162 3.171 492 -1231 1094
C -0.487 -0.956 4.634 228 -212 286
O -1.798 -0.396 4.679 345 -264 -786
C -0.981 0.491 -2.163 -1039 83 -1043
C -0.898 0.161 -3.518 2082 445 1778
H 2.488 0.338 -3.861 -1103 -41 598
H 2.294 0.962 -1.446 188 117 367
H -0.942 1.605 0.243 -1020 462 409
H 0.823 1.856 0.330 -1164 -864 -17
H 1.107 -0.629 0.792 -645 279 -258
H -0.722 -0.833 0.593 1359 714 397
H -1.008 0.700 2.580 807 -765 -206
H -0.842 -1.852 2.719 51 200 36
H 0.871 -1.665 3.134 -447 236 -27
H 0.250 -0.292 5.122 -340 -211 -249
H -0.456 -1.933 5.152 -80 362 -184
H -2.005 -0.158 5.569 -98 163 698
H -1.967 0.584 -1.718 127 -109 12
H -1.727 -0.011 -4.100 -1713 -419 -1128

# N[C@H](CC=O)C1CC1

Energy above the relaxed shape: 709 meV

19
positions, forces
N -0.745 -0.964 -0.914 2901 -1487 -24
C -0.134 -0.474 0.369 -1076 1128 -952
C -1.138 0.558 0.899 1149 1169 90
C -2.426 0.065 1.347 -1269 -2645 -312
O -2.744 -1.120 1.213 25 1311 413
C 1.221 0.198 0.178 -1011 -354 -2387
C 2.147 -0.260 -0.888 3240 1893 1228
C 1.496 1.075 -1.076 -3630 -4226 -102
H -0.101 -1.776 -1.241 -1699 1702 541
H -1.626 -1.382 -0.667 -172 -290 77
H -0.039 -1.250 1.112 48 -476 271
H -0.708 1.109 1.736 176 86 234
H -1.358 1.358 0.176 276 -266 -177
H -3.161 0.761 1.769 104 211 100
H 1.692 0.530 1.038 619 482 1643
H 3.268 -0.207 -0.671 -1721 -184 -114
H 1.940 -1.031 -1.534 -804 -1533 -1304
H 1.947 1.943 -0.948 2335 3499 550
H 0.635 1.090 -1.757 509 -20 224

# C=CC[C@H](Cc1ccc(F)cc1)C(=O)O

Energy above the relaxed shape: 1663 meV

28
positions, forces
C 3.089 -0.827 2.481 3710 306 109
C 2.483 -1.447 1.511 -452 -92 -1912
C 1.063 -1.810 1.521 -959 -235 -945
C 0.250 -1.141 0.362 -2958 2916 5907
C 0.150 0.425 0.668 1714 -795 -1937
C -0.498 1.187 -0.499 1797 -2749 3644
C -1.817 1.428 -0.489 -5058 1457 679
C -2.517 2.076 -1.504 7186 -571 -2459
C -1.623 2.443 -2.667 -3885 -415 2580
F -2.216 3.070 -3.704 373 -83 134
C -0.319 2.155 -2.662 2379 -1018 -670
C 0.262 1.423 -1.537 831 2826 -4678
C -1.195 -1.649 0.393 764 -1812 -216
O -2.108 -1.313 1.099 393 256 -321
O -1.277 -2.764 -0.424 603 1150 317
H 2.671 -0.679 3.427 -775 420 1169
H 4.205 -0.625 2.390 -1644 -77 166
H 2.997 -1.625 0.563 67 -33 275
H 0.978 -2.874 1.376 -109 -631 39
H 0.617 -1.562 2.461 -369 156 612
H 0.668 -1.348 -0.494 2105 -926 -4639
H -0.384 0.541 1.561 -879 147 1271
H 1.195 0.787 0.848 -882 -176 -245
H -2.440 1.215 0.400 736 -138 -436
H -3.457 2.393 -1.472 -3768 941 157
H 0.242 2.410 -3.599 -312 -300 1226
H 1.321 1.245 -1.566 186 -234 97
H -2.147 -3.124 -0.300 -796 -292 77